Conformers, computed (gas phase, atoms numbered as in the SMILES, hydrogens last, ±0.4 kJ/mol)

**C=C(C#CC)CO/C=C\c1ccc(C#N)cc1**

conformer  shape                                                                      energy above the lowest (kJ/mol)
1          C1-C2-C6-O7 4°; C2-C6-O7-C8 80°; C6-O7-C8-C9 -172°; C8-C9-C10-C11 -1°      0.00
2          C1-C2-C6-O7 4°; C2-C6-O7-C8 81°; C6-O7-C8-C9 -166°; C8-C9-C10-C11 175°     0.09
3          C1-C2-C6-O7 -135°; C2-C6-O7-C8 65°; C6-O7-C8-C9 -145°; C8-C9-C10-C11 168°  0.85
4          C1-C2-C6-O7 132°; C2-C6-O7-C8 -67°; C6-O7-C8-C9 152°; C8-C9-C10-C11 -178°  0.88
5          C1-C2-C6-O7 122°; C2-C6-O7-C8 175°; C6-O7-C8-C9 -176°; C8-C9-C10-C11 4°    5.33

**CO/C(CCc1ccccc1)=N/CC(C)C**

conformer  shape                                                                                          energy above the lowest (kJ/mol)
1          C1-O2-C3-C4 -178°; O2-C3-C4-C5 72°; C3-C4-C5-C6 63°; C4-C5-C6-C7 88°; C3-N12-C13-C14 174°      0.00
2          C1-O2-C3-C4 -175°; O2-C3-C4-C5 105°; C3-C4-C5-C6 -57°; C4-C5-C6-C7 90°; C3-N12-C13-C14 -138°   5.42
3          C1-O2-C3-C4 -175°; O2-C3-C4-C5 105°; C3-C4-C5-C6 -56°; C4-C5-C6-C7 91°; C3-N12-C13-C14 -142°   5.53
4          C1-O2-C3-C4 176°; O2-C3-C4-C5 -83°; C3-C4-C5-C6 -178°; C4-C5-C6-C7 -85°; C3-N12-C13-C14 -170°  6.38
5          C1-O2-C3-C4 -177°; O2-C3-C4-C5 84°; C3-C4-C5-C6 177°; C4-C5-C6-C7 -92°; C3-N12-C13-C14 175°    6.88

**CN(CCl)[C@@H]1N[C@@H](NC(=O)[C@@H]2CCCCS2)CC[C@H]1F**

conformer  shape                                                                                                                                                                                                   energy above the lowest (kJ/mol)
1          C1-N2-C3-Cl4 68°; C1-N2-C5-N6 -170°; N6-C7-N8-C9 -75°; C7-N8-C9-O10 -6°; N8-C9-C11-C12 114°                                                                                                             0.00
2          C1-N2-C3-Cl4 -71°; C1-N2-C5-N6 42°; N6-C7-N8-C9 -66°; C7-N8-C9-O10 -7°; N8-C9-C11-C12 96°                                                                                                               0.31
3          C1-N2-C3-Cl4 68°; C1-N2-C5-N6 -49°; N6-C7-N8-C9 56°; C7-N8-C9-O10 6°; N8-C9-C11-C12 177°; N2 on C5 axial; N8 on C7 equatorial; F20 on C19 axial; C9 on C11 equatorial; hydrogen bond N6-H···O10 2.23 Å  12.15
4          C1-N2-C3-Cl4 64°; C1-N2-C5-N6 175°; N6-C7-N8-C9 57°; C7-N8-C9-O10 4°; N8-C9-C11-C12 102°; hydrogen bond N6-H···O10 2.23 Å                                                                               12.33
5          C1-N2-C3-Cl4 80°; C1-N2-C5-N6 -157°; N6-C7-N8-C9 -160°; C7-N8-C9-O10 -4°; N8-C9-C11-C12 96°                                                                                                             25.53

**CN(CCl)[C@@H]1N[C@H](NC(=O)[C@@H]2CCCCS2)CC[C@H]1F**

conformer  shape                                                                                           energy above the lowest (kJ/mol)
1          C1-N2-C3-Cl4 65°; C1-N2-C5-N6 -179°; N6-C7-N8-C9 156°; C7-N8-C9-O10 3°; N8-C9-C11-C12 167°      0.00
2          C1-N2-C3-Cl4 -66°; C1-N2-C5-N6 52°; N6-C7-N8-C9 75°; C7-N8-C9-O10 7°; N8-C9-C11-C12 176°        2.16
3          C1-N2-C3-Cl4 -61°; C1-N2-C5-N6 -159°; N6-C7-N8-C9 123°; C7-N8-C9-O10 178°; N8-C9-C11-C12 -163°  21.85
4          C1-N2-C3-Cl4 76°; C1-N2-C5-N6 61°; N6-C7-N8-C9 68°; C7-N8-C9-O10 3°; N8-C9-C11-C12 173°         22.34
5          C1-N2-C3-Cl4 80°; C1-N2-C5-N6 -157°; N6-C7-N8-C9 71°; C7-N8-C9-O10 6°; N8-C9-C11-C12 92°        22.53

**CC(C)(C)[C@@H]1N[C@@H]1C(N)=O**

conformer  shape                                                   energy above the lowest (kJ/mol)
1          C1-C2-C5-N6 36°; N6-C7-C8-N9 23°; C7-C8-N9-H23 -16°     0.00
2          C1-C2-C5-N6 129°; N6-C7-C8-N9 168°; C7-C8-N9-H23 0°     13.84
3          C1-C2-C5-N6 156°; N6-C7-C8-N9 34°; C7-C8-N9-H23 14°     21.45
4          C1-C2-C5-N6 -79°; N6-C7-C8-N9 -160°; C7-C8-N9-H23 177°  23.00

**CC(C)(C)[C@@H]1N[C@H]1C(N)=O**

conformer  shape                                                                                     energy above the lowest (kJ/mol)
1          C1-C2-C5-N6 -77°; N6-C7-C8-N9 -160°; C7-C8-N9-H23 -179°; hydrogen bond N6-H···O10 2.29 Å  0.00
2          C1-C2-C5-N6 47°; N6-C7-C8-N9 8°; C7-C8-N9-H23 -176°                                       3.64